Bonds broken and formed (computed, isolated molecules, 298.15 K, bond dissociation enthalpies in kcal/mol, from a machine-learned potential, ±0.6 kcal/mol)

CC(C)(C)CNCC(N)=O + hydrogen, [H][H] → ammonia, N + CC(C)(C)CNCC=O
Broken: N-C in CC(C)(C)CNCC(N)=O 100.0, H-H in hydrogen, [H][H] 104.1
Formed: N-H in ammonia, N 107.2, C-H in CC(C)(C)CNCC=O 88.2
ΔH = 204.1 - 195.4 = 8.7 kcal/mol

CSCSC(=O)Cc1ccc(C#N)cc1 + hydrogen, [H][H] → CSCSC(C)=O + benzonitrile, N#Cc1ccccc1
Broken: C-C in CSCSC(=O)Cc1ccc(C#N)cc1 98.7, H-H in hydrogen, [H][H] 104.1
Formed: C-H in CSCSC(C)=O 97.1, C-H in benzonitrile, N#Cc1ccccc1 113.2
ΔH = 202.8 - 210.3 = -7.5 kcal/mol